**Effects of one substituent, computed (gas phase, 298.15 K, ±0.02 eV)**

Bond dissociation enthalpy:

substituent	molecule	product	bond dissociation enthalpy (eV)
mercapto	COC1CN(S)CCO1	CO[C]1CN(S)CCO1 + [H]	4.075
benzyl	COC1CN(Cc2ccccc2)CCO1	CO[C]1CN(Cc2ccccc2)CCO1 + [H]	4.134
carbamoyl	COC1CN(C(N)=O)CCO1	CO[C]1CN(C(N)=O)CCO1 + [H]	4.135
fluoro	COC1CN(F)CCO1	CO[C]1CN(F)CCO1 + [H]	4.139
nitro	COC1CN([N+](=O)[O-])CCO1	CO[C]1CN([N+](=O)[O-])CCO1 + [H]	4.141
methoxy	COC1CN(OC)CCO1	CO[C]1CN(OC)CCO1 + [H]	4.145
phenyl	COC1CN(c2ccccc2)CCO1	CO[C]1CN(c2ccccc2)CCO1 + [H]	4.146
methoxycarbonyl	COC(=O)N1CCOC(OC)C1	CO[C]1CN(C(=O)OC)CCO1 + [H]	4.166

substituent	molecule	product	bond dissociation enthalpy (eV)
formyl	NC(C=O)C(=O)NCF	N[C](C=O)C(=O)NCF + [H]	3.111
phenyl	NC(C(=O)NCF)c1ccccc1	N[C](C(=O)NCF)c1ccccc1 + [H]	3.316
methylthio	CSC(N)C(=O)NCF	CS[C](N)C(=O)NCF + [H]	3.364
4-pyridyl	NC(C(=O)NCF)c1ccncc1	N[C](C(=O)NCF)c1ccncc1 + [H]	3.449
cyano	N#CC(N)C(=O)NCF	N#C[C](N)C(=O)NCF + [H]	3.512
H	NCC(=O)NCF	N[CH]C(=O)NCF + [H]	3.571
chloro	NC(Cl)C(=O)NCF	N[C](Cl)C(=O)NCF + [H]	3.608
hydroxymethyl	NC(CO)C(=O)NCF	N[C](CO)C(=O)NCF + [H]	3.654

Proton affinity:

substituent	molecule	product	proton affinity (eV)
chloro	N=C(CCl)OCC(=O)O	[NH2+]=C(CCl)OCC(=O)O	9.416
cyanomethyl	N#CCCC(=N)OCC(=O)O	N#CCCC(=[NH2+])OCC(=O)O	9.475
H	CC(=N)OCC(=O)O	CC(=[NH2+])OCC(=O)O	9.634
cyclobutyl	N=C(CC1CCC1)OCC(=O)O	[NH2+]=C(CC1CCC1)OCC(=O)O	9.818
allyl	C=CCCC(=N)OCC(=O)O	C=CCCC(=[NH2+])OCC(=O)O	9.847
methoxymethyl	COCCC(=N)OCC(=O)O	COCCC(=[NH2+])OCC(=O)O	9.953